**Calculated heats of reaction (isolated molecules, 298.15 K, ±0.02 eV)**

{"reaction": "FC1C=CCC1 + O (water) → OC1CCCC1F", "type": "addition of water to the C=C bond", "delta_h_ev": -0.393, "delta_g_ev": 0.089, "log10_k": -1.5}
{"reaction": "FC1C=CCC1 + ClCl (chlorine) → FC1C=CC(Cl)C1 + Cl (hydrogen chloride)", "type": "chlorination of a saturated carbon", "delta_h_ev": -1.275, "delta_g_ev": -1.258, "log10_k": 21.3}
{"reaction": "FC1C=CCC1 + O (water) → OC1CCC(F)C1", "type": "addition of water to the C=C bond", "delta_h_ev": -0.429, "delta_g_ev": 0.057, "log10_k": -1.0}
{"reaction": "FC1C=CCC1 + Cl (hydrogen chloride) → FC1CCC(Cl)C1", "type": "addition of hydrogen chloride to the C=C bond", "delta_h_ev": -0.641, "delta_g_ev": -0.174, "log10_k": 2.9}
{"reaction": "FC1C=CCC1 + ClCl (chlorine) → FC1(Cl)C=CCC1 + Cl (hydrogen chloride)", "type": "chlorination of a saturated carbon", "delta_h_ev": -1.397, "delta_g_ev": -1.366, "log10_k": 23.1}
{"reaction": "FC1C=CCC1 + [H][H] (hydrogen) → FC1CCCC1 (fluorocyclopentane)", "type": "hydrogenation of the C=C bond", "delta_h_ev": -1.191, "delta_g_ev": -0.827, "log10_k": 14.0}
{"reaction": "FC1C=CCC1 + BrBr (bromine) → FC1CCC(Br)C1Br", "type": "addition of bromine to the C=C bond", "delta_h_ev": -1.112, "delta_g_ev": -0.613, "log10_k": 10.4}
{"reaction": "FC1C=CCC1 + Br (hydrogen bromide) → FC1CCCC1Br", "type": "addition of hydrogen bromide to the C=C bond", "delta_h_ev": -0.706, "delta_g_ev": -0.238, "log10_k": 4.0}
{"reaction": "FCC1=CCCC1 + ClCl (chlorine) → FCC1=CC(Cl)CC1 + Cl (hydrogen chloride)", "type": "chlorination of a saturated carbon", "delta_h_ev": -1.369, "delta_g_ev": -1.347, "log10_k": 22.8}
{"reaction": "FCC1=CCCC1 + Cl (hydrogen chloride) → FCC1CCCC1Cl", "type": "addition of hydrogen chloride to the C=C bond", "delta_h_ev": -0.611, "delta_g_ev": -0.128, "log10_k": 2.2}
{"reaction": "FCC1=CCCC1 + Cl (hydrogen chloride) → FCC1(Cl)CCCC1", "type": "addition of hydrogen chloride to the C=C bond", "delta_h_ev": -0.669, "delta_g_ev": -0.187, "log10_k": 3.2}
{"reaction": "FCC1=CCCC1 + O (water) → OC1CCCC1CF", "type": "addition of water to the C=C bond", "delta_h_ev": -0.380, "delta_g_ev": 0.114, "log10_k": -1.9}
{"reaction": "FCC1=CCCC1 + Br (hydrogen bromide) → FCC1CCCC1Br", "type": "addition of hydrogen bromide to the C=C bond", "delta_h_ev": -0.693, "delta_g_ev": -0.209, "log10_k": 3.5}
{"reaction": "FCC1=CCCC1 + Br (hydrogen bromide) → FCC1(Br)CCCC1", "type": "addition of hydrogen bromide to the C=C bond", "delta_h_ev": -0.749, "delta_g_ev": -0.260, "log10_k": 4.4}
{"reaction": "FCC1=CCCC1 + C (methane) → CC1=CCCC1 + CF (fluoromethane)", "type": "exchange of groups with methane", "delta_h_ev": 0.181, "delta_g_ev": 0.135, "log10_k": -2.3}
{"reaction": "FCC1=CCCC1 + O (water) → OC1(CF)CCCC1", "type": "addition of water to the C=C bond", "delta_h_ev": -0.492, "delta_g_ev": 0.008, "log10_k": -0.1}